# Reaction enthalpies from bond strengths, calculated (isolated molecules, 298.15 K, bond dissociation enthalpies in kJ/mol, from a machine-learned potential, ±2 kJ/mol)

C=Cc1nc(C(C)(C)C)c[nH]1 + Cl → C=Cc1nc(Cl)c[nH]1 + CC(C)C
Broken: C-C in C=Cc1nc(C(C)(C)C)c[nH]1 447.1, Cl-H in Cl 431.1
Formed: C-Cl in C=Cc1nc(Cl)c[nH]1 418.5, C-H in CC(C)C 404.9
ΔH = 878.2 - 823.4 = 54.8 kJ/mol

C=Cc1nc(C(C)C)c[nH]1 + OO → C=Cc1nc(C(C)O)c[nH]1 + CO
Broken: C-C in C=Cc1nc(C(C)C)c[nH]1 326.4, O-O in OO 209.5
Formed: C-O in C=Cc1nc(C(C)O)c[nH]1 357.4, C-O in CO 384.1
ΔH = 535.9 - 741.5 = -205.6 kJ/mol